Calculated reaction thermochemistry (gas phase, 298.15 K, ±0.6 kcal/mol)

reaction	reaction enthalpy (kcal/mol)
COCNOC(C)=O + ClCl (chlorine) → COCNOC(=O)CCl + Cl (hydrogen chloride)	-22.4
C=CCN1CCN=N1 + Cl (hydrogen chloride) → CC(Cl)CN1CCN=N1	-17.3
OB(O)C1CSCS1 + OO (hydrogen peroxide) → O=S1CSC(B(O)O)C1 + O (water)	-55.3
C#Cc1ccc(CN)o1 + ClCl (chlorine) → C#Cc1cc(Cl)c(CN)o1 + Cl (hydrogen chloride)	-26.3
C#Cc1nnc(C=C)s1 + Br (hydrogen bromide) → C#Cc1nnc(C(C)Br)s1	-14.9
CC(=O)OCOCCF + O (water) → CC(=O)O (acetic acid) + OCOCCF	0.1
C=C(C1CC1)S(C)(=O)=O + [H][H] (hydrogen) → C=C(CCC)S(C)(=O)=O	-35.5
C#CCC=CC=O + BrBr (bromine) → C#CCC(Br)C(Br)C=O	-22.9
CC(C)OO + ClCl (chlorine) → CC(C)(Cl)OO + Cl (hydrogen chloride)	-35.1
N#CN1CCC(CO)C1 → N#CN1CCC(C=O)C1 + [H][H] (hydrogen)	17.9
CON1CCC(C)C1 + ClCl (chlorine) → CON1CCC(CCl)C1 + Cl (hydrogen chloride)	-29.5
O=CCOC(F)(F)F + NO (hydroxylamine) → ON=CCOC(F)(F)F + O (water)	-14.4